## Computed bonds broken and formed (gas phase, 298.15 K, bond dissociation enthalpies in kJ/mol, ±2 kJ/mol)

CC#CC1COO1 + O → CO + C#CC1COO1
Broken: C-C in CC#CC1COO1 532.2, O-H in O 496.4
Formed: C-O in CO 384.1, C-H in C#CC1COO1 560.0
ΔH = 1028.6 - 944.1 = 84.5 kJ/mol

CC(=O)CC1COO1 + OO → OC1COO1 + CC(=O)CO
Broken: C-C in CC(=O)CC1COO1 349.7, O-O in OO 209.5
Formed: C-O in OC1COO1 422.8, C-O in CC(=O)CO 378.1
ΔH = 559.2 - 800.9 = -241.7 kJ/mol